Calculated geometry (gas phase, Å, at the energy minimum)

ClCCC1CC1, C5H9Cl:

15
ClCCC1CC1
C -1.8769 -0.2655 -0.1107
Cl 2.4812 -0.1453 1.7126
H 0.7832 -1.7730 0.0300
H -0.8226 1.4066 -1.1243
H 2.7845 -0.4018 -0.5917
H -0.4284 -0.1007 1.5425
H -1.5541 1.8579 0.4798
H 1.8736 1.0692 -0.1958
H 0.4821 -0.6971 -1.3285
H -1.9681 -0.8159 -1.0358
C -0.5015 -0.1072 0.4640
H -2.7060 -0.3808 0.5696
C 0.6688 -0.7245 -0.2505
C 1.9718 0.0052 0.0019
C -1.1876 1.0729 -0.1631

Rotational constants (GHz): 7.127, 1.342, 1.298

C=CCCc1cccc(C=C)c1, C12H14:

26
C=CCCc1cccc(C=C)c1
H -0.5955 0.1984 -1.3960
H 1.7349 0.8228 -4.3110
C 1.9977 -1.8284 -0.6040
C -0.8860 1.9172 1.3949
C 0.0167 -0.4902 -0.8277
H -0.9137 0.3279 2.8076
H 2.9441 -2.1770 -0.9962
C 1.5463 -2.2821 0.6303
C 1.7614 -0.4529 -2.6396
C -1.7435 -0.4212 0.9719
H -2.4559 3.2893 1.7076
H -0.0205 -2.1936 2.0928
C -1.4607 3.1169 1.3174
C -1.5355 0.7092 1.9931
H 2.1399 -2.9878 1.1944
C 1.2425 -0.9205 -1.3475
H -2.4988 0.9897 2.4226
H 0.1118 1.7817 0.9916
C 1.2764 0.5549 -3.3711
C -0.4470 -0.9326 0.4055
H -2.3780 -0.0566 0.1630
H 0.4246 1.1405 -3.0540
H -0.9514 3.9568 0.8672
H 2.6317 -0.9864 -3.0058
C 0.3328 -1.8353 1.1340
H -2.2744 -1.2407 1.4592

Rotational constants (GHz): 1.268, 0.636, 0.468